Tautomers (calculated, gas phase, 298.15 K, ±3 kJ/mol)

{"tautomer_a": "N#Cc1ccc(CC(=O)N=CC(=O)O)cc1", "tautomer_b": "N#Cc1ccc(C=C(O)N=CC(=O)O)cc1", "delta_h_a_to_b_kj_per_mol": 30, "delta_g_a_to_b_kj_per_mol": 31, "b_at_equilibrium": "<1"}